Tautomers, computed (gas phase, 298.15 K, ±0.9 to 3 kJ/mol):

tautomer A                      tautomer B                      ΔH (A to B) (kJ/mol)  ΔG (A to B) (kJ/mol)  B at equilibrium (%)
NC(N)=O (urea)                  N=C(N)O                         61                    60                    <1
NCNC(=O)NC(=O)O                 NCNC(=O)N=C(O)O                 44                    46                    <1
NCNC(=O)NC(=O)O                 NCN=C(O)N=C(O)O                 105                   111                   <1
NCNC(=O)NC(=O)O                 NCN=C(O)NC(=O)O                 73                    73                    <1
NCNC(=O)NC(=O)O                 NCNC(O)=NC(=O)O                 43                    45                    <1
NCNC(=O)NCC(=O)O                NCN=C(O)NCC(=O)O                64                    68                    <1
NCNC(=O)NCC(=O)O                NCN=C(O)NC=C(O)O                140                   147                   <1
NCNC(=O)NCC(=O)O                NCNC(=O)NC=C(O)O                82                    88                    <1
NCNC(=O)NCC(=O)O                NCNC(O)=NC=C(O)O                150                   155                   <1
NCNC(=O)NCCl                    NCN=C(O)NCCl                    50                    52                    <1
NCNC(=O)NCCl                    NCNC(O)=NCCl                    63                    63                    <1
NCNC(=O)NCF                     NCNC(O)=NCF                     60                    58                    <1
NCNC(=O)NCF                     NCN=C(O)NCF                     52                    54                    <1
NCNC(=O)N[N+](=O)[O-]           NCNC(O)=N[N+](=O)[O-]           21                    24                    <1
NCNC(=O)N[N+](=O)[O-]           NCN=C(O)N[N+](=O)[O-]           77                    79                    <1
NCNC(N)=O                       NCN=C(N)O                       58                    60                    <1
NCNC(N)=O                       N=C(O)NCN                       69                    69                    <1
NNC(=O)NCF                      NNC(O)=NCF                      66                    66                    <1
NNC(=O)NCF                      NN=C(O)NCF                      47                    48                    <1
NNC(=O)NOc1ccccc1               NNC(O)=NOc1ccccc1               36                    38                    <1
NNC(=O)NOc1ccccc1               NN=C(O)NOc1ccccc1               56                    58                    <1
Nc1ccc(NC(=O)NCc2ccccc2)cc1     Nc1ccc(NC(O)=NCc2ccccc2)cc1     68                    68                    <1
Nc1ccc(NC(=O)NCc2ccccc2)cc1     Nc1ccc(N=C(O)NCc2ccccc2)cc1     52                    51                    <1
Nc1ccc(NC(=O)NOc2ccccc2)cc1     Nc1ccc(N=C(O)NOc2ccccc2)cc1     68                    69                    <1
Nc1ccc(NC(=O)NOc2ccccc2)cc1     Nc1ccc(NC(O)=NOc2ccccc2)cc1     39                    37                    <1
Nc1ccc(NC(=O)N[N+](=O)[O-])cc1  Nc1ccc(N=C(O)N[N+](=O)[O-])cc1  67                    67                    <1
Nc1ccc(NC(=O)N[N+](=O)[O-])cc1  Nc1ccc(NC(O)=N[N+](=O)[O-])cc1  25                    27                    <1